Conformers of N#C[C@H]1C[C@H](NO)N[C@H](C(=O)O)[C@@H]2[C@@H](O)SCN[C@H]2C1, computed (isolated molecules, atoms numbered as in the SMILES, hydrogens last, ±0.1 kcal/mol)

conformer	shape	energy above the lowest (kcal/mol)
1	C4-C5-N6-O7 174°; C5-N6-O7-H26 125°; N8-C9-C10-O11 1°; C9-C10-O12-H29 -177°; C13-C14-O15-H32 64°; C9 on C13 equatorial; O15 on C14 equatorial; C20 on C19 equatorial	0.00
2	C4-C5-N6-O7 56°; C5-N6-O7-H26 124°; N8-C9-C10-O11 -178°; C9-C10-O12-H29 180°; C13-C14-O15-H32 57°; C9 on C13 equatorial; O15 on C14 equatorial; C20 on C19 equatorial	0.66
3	C4-C5-N6-O7 81°; C5-N6-O7-H26 -128°; N8-C9-C10-O11 -13°; C9-C10-O12-H29 176°; C13-C14-O15-H32 180°; hydrogen bond N8-H···O11 2.20 Å	1.34
4	C4-C5-N6-O7 174°; C5-N6-O7-H26 127°; N8-C9-C10-O11 171°; C9-C10-O12-H29 180°; C13-C14-O15-H32 -177°; C9 on C13 equatorial; O15 on C14 equatorial; C20 on C19 equatorial	2.17